Calculated bonds broken and formed (isolated molecules, 298.15 K, bond dissociation enthalpies in kJ/mol, ±2 kJ/mol)

NCc1nccc(Br)n1 + hydrogen sulfide, S → NCc1nccc(S)n1 + hydrogen bromide, Br
Broken: C-Br in NCc1nccc(Br)n1 320, S-H in hydrogen sulfide, S 380
Formed: C-S in NCc1nccc(S)n1 356, Br-H in hydrogen bromide, Br 365
ΔH = 700 - 721 = -21 kJ/mol